## Molecules heated until they break, 1.5 ps at each temperature, computed

SMILES	first breaks at (K)	bonds broken	pieces
SNNc1cc2ccc3c(NNS)cc(NNS)c4ccc(c1NNS)c2c34	1800	N–N	C16H16N7S3 and H2NS
O=C(NC(F)(F)F)PC1COCCOC(PC(=O)NC(F)(F)F)CO1	2500	N–H	C10H13F6N2O5P2 and H
[N-]=[N+]=N[SiH2]OO[SiH](OO[SiH2]N=[N+]=[N-])OO[SiH2]N=[N+]=[N-]	3200	N=N and O–O	Si3H5N4O5, SiH2N3O and N2 (nitrogen)
CC(C)(C)PNC(=O)N(C(=O)NPC(C)(C)C)C(=O)NPC(C)(C)C	3200	C=O, 3 C–N, 2 C–P and N–P	C5H11N2P, 2 C4H9, CHNO, PH2N, CO2 and HP


| SMILES | first breaks at (K) | bonds broken | pieces |
| --- | --- | --- | --- |
| O=C(NOOBO)c1ccc2c(c1)C1c3ccccc3C2(C(=O)NOOBO)c2cc(C(=O)NOOBO)ccc21 | 1000 | O–O | C23H18B2N3O10 and BH2O2 |
| C=CC(C)(C)/N=N/Sc1ccc2c(c1)C1c3ccccc3C2c2ccc(S/N=N/C(C)(C)C=C)cc21 | 1800 | 2 C–N and 2 N–S | C20H12S2, 2 C5H9 and 2 N2 |
| Brc1cc(Br)c2c(Br)c(Br)c(Br)c(Br)c2c1 | none up to 4000 | none | C10H2Br6 |
| NCOC1CC(OCN)C1OCN | 4000 | 2 C–C, C–H, C–N and 2 C–O | C3H7NO2, CH4N, CH2O, C2H2 and H2N |
| NPC12CC(B[Si]3(BC45CC(PN)(C4)C5)O[SiH2]O[SiH2]O3)(C1)C2 | 4000 | B–C, 2 B–H, 2 B–Si, 6 C–C, C–H, C–P and P–H | Si3H4O3, C2H4NP, 2 C3H4, C2H3B2, PH3N and 2 H |
| FC(F)(Br)C12CC(C(F)(F)Br)(C1)C2 | 4000 | 2 Br–C and 2 C–C | C7H6F4 and 2 Br |
| C=CC=Cc1sc(C(F)(F)C23CC4CC(CC(C4)C2)C3)cc1C(=O)O | 4000 | 5 C–C and 4 C–H | C10H7F2O2S, C10H12, H2 (hydrogen) and H |
| CCC(C)(C)OO[SiH](OOC(C)(C)CC)OOC(C)(C)CC | 3200 | C–C, C–O, O–O and O–Si | C12H28O5Si and C3H6O |